## Computed conformers (gas phase, atoms numbered as in the SMILES, hydrogens last, ±0.4 kJ/mol)

### CO[C@H]1O[C@H](N)OC[C@@H]1/C=N\c1ccccc1C(N)=O

conformer	shape	ΔE (kJ/mol)
1	C1-O2-C3-O4 67°; O4-C5-N6-H26 -178°; C8-C9-C10-N11 104°; C10-N11-C12-C13 -98°; C16-C17-C18-N19 -47°; O2 on C3 axial; N6 on C5 equatorial; C10 on C9 axial	0.0
2	C1-O2-C3-O4 70°; O4-C5-N6-H26 -57°; C8-C9-C10-N11 141°; C10-N11-C12-C13 -82°; C16-C17-C18-N19 -160°; hydrogen bond N19-H···N11 2.10 Å	8.5
3	C1-O2-C3-O4 68°; O4-C5-N6-H26 177°; C8-C9-C10-N11 140°; C10-N11-C12-C13 -83°; C16-C17-C18-N19 -159°; hydrogen bond N19-H···N11 2.10 Å	9.7
4	C1-O2-C3-O4 72°; O4-C5-N6-H26 168°; C8-C9-C10-N11 144°; C10-N11-C12-C13 -82°; C16-C17-C18-N19 -161°; hydrogen bond N19-H···N11 2.09 Å	18.3

### CO[C@H]1O[C@H](OCC(C)C)CC[C@H](C)[C@H]1F

conformer	shape	ΔE (kJ/mol)
1	C1-O2-C3-O4 67°; O4-C5-O6-C7 61°; C5-O6-C7-C8 -109°; O6-C7-C8-C9 177°	0.0
2	C1-O2-C3-O4 67°; O4-C5-O6-C7 65°; C5-O6-C7-C8 81°; O6-C7-C8-C9 57°	1.0
3	C1-O2-C3-O4 70°; O4-C5-O6-C7 62°; C5-O6-C7-C8 171°; O6-C7-C8-C9 176°	3.9
4	C1-O2-C3-O4 71°; O4-C5-O6-C7 74°; C5-O6-C7-C8 -180°; O6-C7-C8-C9 -174°	5.3
5	C1-O2-C3-O4 71°; O4-C5-O6-C7 70°; C5-O6-C7-C8 171°; O6-C7-C8-C9 62°	6.4

### CO[C@H]1O[C@@H](OCC(C)C)CC[C@@H](C)[C@H]1F

conformer	shape	ΔE (kJ/mol)
1	C1-O2-C3-O4 64°; O4-C5-O6-C7 -61°; C5-O6-C7-C8 -177°; O6-C7-C8-C9 -175°	0.0
2	C1-O2-C3-O4 63°; O4-C5-O6-C7 -62°; C5-O6-C7-C8 -172°; O6-C7-C8-C9 -63°	1.0
3	C1-O2-C3-O4 -59°; O4-C5-O6-C7 -65°; C5-O6-C7-C8 -176°; O6-C7-C8-C9 174°	5.5
4	C1-O2-C3-O4 66°; O4-C5-O6-C7 -70°; C5-O6-C7-C8 -171°; O6-C7-C8-C9 174°	6.7
5	C1-O2-C3-O4 61°; O4-C5-O6-C7 -67°; C5-O6-C7-C8 -177°; O6-C7-C8-C9 60°	8.6

### CO[C@H]1O[C@](SC)(B(O)O)[C@@H](NC(C)=O)[C@H](C(C)(C)C)S1

conformer	shape	ΔE (kJ/mol)
1	C1-O2-C3-O4 66°; O4-C5-S6-C7 -175°; O4-C5-B8-O9 -162°; C5-B8-O9-H29 -175°; C5-B8-O10-H30 -1°	0.0
2	C1-O2-C3-O4 64°; O4-C5-S6-C7 -62°; O4-C5-B8-O9 23°; C5-B8-O9-H29 -7°; C5-B8-O10-H30 -175°	6.3
3	C1-O2-C3-O4 66°; O4-C5-S6-C7 173°; O4-C5-B8-O9 28°; C5-B8-O9-H29 175°; C5-B8-O10-H30 -176°	18.1
4	C1-O2-C3-O4 69°; O4-C5-S6-C7 -61°; O4-C5-B8-O9 -169°; C5-B8-O9-H29 -175°; C5-B8-O10-H30 176°; O2 on C3 equatorial; S6 on C5 equatorial; B8 on C5 axial; N12 on C11 axial; C17 on C16 axial	34.6

### CO[C@H]1O[C@@](SC)(B(O)O)[C@H](NC(C)=O)[C@H](C(C)(C)C)S1

conformer	shape	ΔE (kJ/mol)
1	C1-O2-C3-O4 173°; O4-C5-S6-C7 172°; O4-C5-B8-O9 -55°; C5-B8-O9-H29 1°; C5-B8-O10-H30 174°; O2 on C3 axial; S6 on C5 equatorial; B8 on C5 axial; N12 on C11 axial; C17 on C16 equatorial	0.0
2	C1-O2-C3-O4 168°; O4-C5-S6-C7 60°; O4-C5-B8-O9 160°; C5-B8-O9-H29 175°; C5-B8-O10-H30 22°; O2 on C3 axial; S6 on C5 equatorial; B8 on C5 axial; N12 on C11 axial; C17 on C16 equatorial; hydrogen bond O10-H···O2 2.18 Å	5.2
3	C1-O2-C3-O4 173°; O4-C5-S6-C7 -47°; O4-C5-B8-O9 131°; C5-B8-O9-H29 173°; C5-B8-O10-H30 1°; O2 on C3 axial; S6 on C5 equatorial; B8 on C5 axial; N12 on C11 axial; C17 on C16 equatorial	13.0
4	C1-O2-C3-O4 78°; O4-C5-S6-C7 48°; O4-C5-B8-O9 -41°; C5-B8-O9-H29 -176°; C5-B8-O10-H30 171°; O2 on C3 axial; S6 on C5 equatorial; B8 on C5 axial; N12 on C11 axial; C17 on C16 equatorial	41.6

### CO[C@H]1O[C@H]2CCSC[C@]12C(F)(F)F

conformer	shape	ΔE (kJ/mol)
1	C1-O2-C3-O4 68°; C9-C10-C11-F12 47°	0.0
2	C1-O2-C3-O4 70°; C9-C10-C11-F12 51°; O4 on C5 equatorial; C11 on C10 axial; C3 on C10 equatorial	1.4
3	C1-O2-C3-O4 161°; C9-C10-C11-F12 -72°	5.5
4	C1-O2-C3-O4 162°; C9-C10-C11-F12 48°; O4 on C5 equatorial; C11 on C10 axial; C3 on C10 equatorial	7.1